Bond dissociation enthalpy by substituent (computed, gas phase, 298.15 K, from a machine-learned potential, ±0.5 kcal/mol)

substituent,molecule,product,bond dissociation enthalpy (kcal/mol)
vinyl,C=CCC(=O)NCC(=O)O,[CH2]C=C + O=[C]NCC(=O)O,73.7
cyclopropyl,O=C(O)CNC(=O)CC1CC1,O=[C]NCC(=O)O + [CH2]C1CC1,86.5
cyanomethyl,N#CCCC(=O)NCC(=O)O,[CH2]CC#N + O=[C]NCC(=O)O,89.8
acetamido,CC(=O)NCC(=O)NCC(=O)O,[CH2]NC(C)=O + O=[C]NCC(=O)O,84.8
phenyl,O=C(O)CNC(=O)Cc1ccccc1,O=[C]NCC(=O)O + [CH2]c1ccccc1,77.0
formyl,O=CCC(=O)NCC(=O)O,[CH2]C=O + O=[C]NCC(=O)O,80.9
nitrooxy,O=C(O)CNC(=O)CO[N+](=O)[O-],O=[C]NCC(=O)O + [CH2]O[N+](=O)[O-],86.1
isopropyl,CC(C)CC(=O)NCC(=O)O,[CH2]C(C)C + O=[C]NCC(=O)O,89.4
bromo,O=C(O)CNC(=O)CBr,O=[C]NCC(=O)O + [CH2]Br,87.1
hydroxy,O=C(O)CNC(=O)CO,O=[C]NCC(=O)O + [CH2]O,86.8
aminomethyl,NCCC(=O)NCC(=O)O,[CH2]CN + O=[C]NCC(=O)O,92.0
carbamoyl,NC(=O)CC(=O)NCC(=O)O,[CH2]C(N)=O + O=[C]NCC(=O)O,87.5